**Bond dissociation enthalpies (calculated, isolated molecules, 298.15 K, ±0.5 kcal/mol)**

C=CC1CN(C(N)=O)CCO1

{"bond": "C-C", "radicals_formed": "[CH]=C + NC(=O)N1C[CH]OCC1", "bond_dissociation_enthalpy_kcal_per_mol": 98.8}
{"bond": "C-N", "radicals_formed": "C=CC1C[N]CCO1 + N[C]=O", "bond_dissociation_enthalpy_kcal_per_mol": 88.5}
{"bond": "C-N", "radicals_formed": "C=CC1CN([C]=O)CCO1 + [NH2]", "bond_dissociation_enthalpy_kcal_per_mol": 94.8}
{"bond": "C-H", "radicals_formed": "[CH]=CC1CN(C(N)=O)CCO1 + [H]", "bond_dissociation_enthalpy_kcal_per_mol": 111.5}
{"bond": "C-H", "radicals_formed": "C=[C]C1CN(C(N)=O)CCO1 + [H]", "bond_dissociation_enthalpy_kcal_per_mol": 109.7}
{"bond": "C-H", "radicals_formed": "C=C[C]1CN(C(N)=O)CCO1 + [H]", "bond_dissociation_enthalpy_kcal_per_mol": 83.8}
{"bond": "C-H", "radicals_formed": "C=CC1[CH]N(C(N)=O)CCO1 + [H]", "bond_dissociation_enthalpy_kcal_per_mol": 93.9}
{"bond": "N-H", "radicals_formed": "C=CC1CN(C([NH])=O)CCO1 + [H]", "bond_dissociation_enthalpy_kcal_per_mol": 106.5}
{"bond": "C-H", "radicals_formed": "C=CC1CN(C(N)=O)[CH]CO1 + [H]", "bond_dissociation_enthalpy_kcal_per_mol": 93.0}
{"bond": "C-H", "radicals_formed": "C=CC1CN(C(N)=O)C[CH]O1 + [H]", "bond_dissociation_enthalpy_kcal_per_mol": 97.5}

C=CC1CN(C)CCO1

{"bond": "C-C", "radicals_formed": "[CH]=C + CN1C[CH]OCC1", "bond_dissociation_enthalpy_kcal_per_mol": 99.0}
{"bond": "C-N", "radicals_formed": "C=CC1C[N]CCO1 + [CH3]", "bond_dissociation_enthalpy_kcal_per_mol": 80.3}
{"bond": "C-H", "radicals_formed": "[CH]=CC1CN(C)CCO1 + [H]", "bond_dissociation_enthalpy_kcal_per_mol": 111.5}
{"bond": "C-H", "radicals_formed": "C=[C]C1CN(C)CCO1 + [H]", "bond_dissociation_enthalpy_kcal_per_mol": 109.6}
{"bond": "C-H", "radicals_formed": "C=C[C]1CN(C)CCO1 + [H]", "bond_dissociation_enthalpy_kcal_per_mol": 82.7}
{"bond": "C-H", "radicals_formed": "C=CC1[CH]N(C)CCO1 + [H]", "bond_dissociation_enthalpy_kcal_per_mol": 93.4}
{"bond": "C-H", "radicals_formed": "[CH2]N1CCOC(C=C)C1 + [H]", "bond_dissociation_enthalpy_kcal_per_mol": 93.2}
{"bond": "C-H", "radicals_formed": "C=CC1CN(C)[CH]CO1 + [H]", "bond_dissociation_enthalpy_kcal_per_mol": 93.4}
{"bond": "C-H", "radicals_formed": "C=CC1CN(C)C[CH]O1 + [H]", "bond_dissociation_enthalpy_kcal_per_mol": 97.3}

C=CC1CN(C2CC2)CCO1

{"bond": "C-C", "radicals_formed": "[CH]=C + [CH]1CN(C2CC2)CCO1", "bond_dissociation_enthalpy_kcal_per_mol": 99.1}
{"bond": "C-N", "radicals_formed": "C=CC1C[N]CCO1 + [CH]1CC1", "bond_dissociation_enthalpy_kcal_per_mol": 91.6}
{"bond": "C-H", "radicals_formed": "[CH]=CC1CN(C2CC2)CCO1 + [H]", "bond_dissociation_enthalpy_kcal_per_mol": 111.5}
{"bond": "C-H", "radicals_formed": "C=[C]C1CN(C2CC2)CCO1 + [H]", "bond_dissociation_enthalpy_kcal_per_mol": 109.6}
{"bond": "C-H", "radicals_formed": "C=C[C]1CN(C2CC2)CCO1 + [H]", "bond_dissociation_enthalpy_kcal_per_mol": 83.4}
{"bond": "C-H", "radicals_formed": "C=CC1[CH]N(C2CC2)CCO1 + [H]", "bond_dissociation_enthalpy_kcal_per_mol": 95.0}
{"bond": "C-H", "radicals_formed": "C=CC1CN([C]2CC2)CCO1 + [H]", "bond_dissociation_enthalpy_kcal_per_mol": 100.0}
{"bond": "C-H", "radicals_formed": "C=CC1CN(C2[CH]C2)CCO1 + [H]", "bond_dissociation_enthalpy_kcal_per_mol": 109.5}
{"bond": "C-H", "radicals_formed": "C=CC1CN(C2CC2)[CH]CO1 + [H]", "bond_dissociation_enthalpy_kcal_per_mol": 93.6}
{"bond": "C-H", "radicals_formed": "C=CC1CN(C2CC2)C[CH]O1 + [H]", "bond_dissociation_enthalpy_kcal_per_mol": 97.3}

C=CC1CN(C=C)CCO1

{"bond": "C-C", "radicals_formed": "[CH]=C + C=CN1C[CH]OCC1", "bond_dissociation_enthalpy_kcal_per_mol": 99.0}
{"bond": "C-N", "radicals_formed": "C=CC1C[N]CCO1 + [CH]=C", "bond_dissociation_enthalpy_kcal_per_mol": 96.5}
{"bond": "C-H", "radicals_formed": "[CH]=CC1CN(C=C)CCO1 + [H]", "bond_dissociation_enthalpy_kcal_per_mol": 111.5}
{"bond": "C-H", "radicals_formed": "C=[C]C1CN(C=C)CCO1 + [H]", "bond_dissociation_enthalpy_kcal_per_mol": 109.7}
{"bond": "C-H", "radicals_formed": "C=C[C]1CN(C=C)CCO1 + [H]", "bond_dissociation_enthalpy_kcal_per_mol": 83.5}
{"bond": "C-H", "radicals_formed": "C=CC1[CH]N(C=C)CCO1 + [H]", "bond_dissociation_enthalpy_kcal_per_mol": 92.5}
{"bond": "C-H", "radicals_formed": "C=[C]N1CCOC(C=C)C1 + [H]", "bond_dissociation_enthalpy_kcal_per_mol": 107.5}
{"bond": "C-H", "radicals_formed": "[CH]=CN1CCOC(C=C)C1 + [H]", "bond_dissociation_enthalpy_kcal_per_mol": 112.5}
{"bond": "C-H", "radicals_formed": "C=CC1CN(C=C)[CH]CO1 + [H]", "bond_dissociation_enthalpy_kcal_per_mol": 92.3}
{"bond": "C-H", "radicals_formed": "C=CC1CN(C=C)C[CH]O1 + [H]", "bond_dissociation_enthalpy_kcal_per_mol": 97.3}

C=CC1CN(C=O)CCO1

{"bond": "C-C", "radicals_formed": "[CH]=C + O=CN1C[CH]OCC1", "bond_dissociation_enthalpy_kcal_per_mol": 99.3}
{"bond": "C-N", "radicals_formed": "C=CC1C[N]CCO1 + [CH]=O", "bond_dissociation_enthalpy_kcal_per_mol": 93.7}
{"bond": "C-H", "radicals_formed": "[CH]=CC1CN(C=O)CCO1 + [H]", "bond_dissociation_enthalpy_kcal_per_mol": 111.5}
{"bond": "C-H", "radicals_formed": "C=[C]C1CN(C=O)CCO1 + [H]", "bond_dissociation_enthalpy_kcal_per_mol": 110.0}
{"bond": "C-H", "radicals_formed": "C=C[C]1CN(C=O)CCO1 + [H]", "bond_dissociation_enthalpy_kcal_per_mol": 83.7}
{"bond": "C-H", "radicals_formed": "C=CC1[CH]N(C=O)CCO1 + [H]", "bond_dissociation_enthalpy_kcal_per_mol": 94.6}
{"bond": "C-H", "radicals_formed": "C=CC1CN([C]=O)CCO1 + [H]", "bond_dissociation_enthalpy_kcal_per_mol": 94.4}
{"bond": "C-H", "radicals_formed": "C=CC1CN(C=O)[CH]CO1 + [H]", "bond_dissociation_enthalpy_kcal_per_mol": 94.8}
{"bond": "C-H", "radicals_formed": "C=CC1CN(C=O)C[CH]O1 + [H]", "bond_dissociation_enthalpy_kcal_per_mol": 97.4}

C=CC1CN(CC)CCO1

{"bond": "C-C", "radicals_formed": "[CH]=C + CCN1C[CH]OCC1", "bond_dissociation_enthalpy_kcal_per_mol": 99.0}
{"bond": "C-N", "radicals_formed": "C=CC1C[N]CCO1 + [CH2]C", "bond_dissociation_enthalpy_kcal_per_mol": 80.2}
{"bond": "C-C", "radicals_formed": "[CH2]N1CCOC(C=C)C1 + [CH3]", "bond_dissociation_enthalpy_kcal_per_mol": 82.1}
{"bond": "C-H", "radicals_formed": "[CH]=CC1CN(CC)CCO1 + [H]", "bond_dissociation_enthalpy_kcal_per_mol": 111.8}
{"bond": "C-H", "radicals_formed": "C=[C]C1CN(CC)CCO1 + [H]", "bond_dissociation_enthalpy_kcal_per_mol": 109.6}
{"bond": "C-H", "radicals_formed": "C=C[C]1CN(CC)CCO1 + [H]", "bond_dissociation_enthalpy_kcal_per_mol": 83.3}
{"bond": "C-H", "radicals_formed": "C=CC1[CH]N(CC)CCO1 + [H]", "bond_dissociation_enthalpy_kcal_per_mol": 93.4}
{"bond": "C-H", "radicals_formed": "C=CC1CN([CH]C)CCO1 + [H]", "bond_dissociation_enthalpy_kcal_per_mol": 92.6}
{"bond": "C-H", "radicals_formed": "[CH2]CN1CCOC(C=C)C1 + [H]", "bond_dissociation_enthalpy_kcal_per_mol": 101.1}
{"bond": "C-H", "radicals_formed": "C=CC1CN(CC)[CH]CO1 + [H]", "bond_dissociation_enthalpy_kcal_per_mol": 93.5}
{"bond": "C-H", "radicals_formed": "C=CC1CN(CC)C[CH]O1 + [H]", "bond_dissociation_enthalpy_kcal_per_mol": 97.3}

C=CC1CN(CO)CCO1

{"bond": "C-C", "radicals_formed": "[CH]=C + OCN1C[CH]OCC1", "bond_dissociation_enthalpy_kcal_per_mol": 99.0}
{"bond": "C-N", "radicals_formed": "C=CC1C[N]CCO1 + [CH2]O", "bond_dissociation_enthalpy_kcal_per_mol": 82.1}
{"bond": "C-O", "radicals_formed": "[CH2]N1CCOC(C=C)C1 + [OH]", "bond_dissociation_enthalpy_kcal_per_mol": 90.8}
{"bond": "C-H", "radicals_formed": "[CH]=CC1CN(CO)CCO1 + [H]", "bond_dissociation_enthalpy_kcal_per_mol": 111.5}
{"bond": "C-H", "radicals_formed": "C=[C]C1CN(CO)CCO1 + [H]", "bond_dissociation_enthalpy_kcal_per_mol": 109.7}
{"bond": "C-H", "radicals_formed": "C=C[C]1CN(CO)CCO1 + [H]", "bond_dissociation_enthalpy_kcal_per_mol": 82.8}
{"bond": "C-H", "radicals_formed": "C=CC1[CH]N(CO)CCO1 + [H]", "bond_dissociation_enthalpy_kcal_per_mol": 93.2}
{"bond": "C-H", "radicals_formed": "C=CC1CN([CH]O)CCO1 + [H]", "bond_dissociation_enthalpy_kcal_per_mol": 94.5}
{"bond": "O-H", "radicals_formed": "C=CC1CN(C[O])CCO1 + [H]", "bond_dissociation_enthalpy_kcal_per_mol": 105.3}
{"bond": "C-H", "radicals_formed": "C=CC1CN(CO)[CH]CO1 + [H]", "bond_dissociation_enthalpy_kcal_per_mol": 92.8}
{"bond": "C-H", "radicals_formed": "C=CC1CN(CO)C[CH]O1 + [H]", "bond_dissociation_enthalpy_kcal_per_mol": 97.3}

C=CC1CN(Cc2ccccc2)CCO1

{"bond": "C-C", "radicals_formed": "[CH]=C + [CH]1CN(Cc2ccccc2)CCO1", "bond_dissociation_enthalpy_kcal_per_mol": 99.1}
{"bond": "C-N", "radicals_formed": "C=CC1C[N]CCO1 + [CH2]c1ccccc1", "bond_dissociation_enthalpy_kcal_per_mol": 69.5}
{"bond": "C-C", "radicals_formed": "[CH2]N1CCOC(C=C)C1 + [c]1ccccc1", "bond_dissociation_enthalpy_kcal_per_mol": 96.0}
{"bond": "C-H", "radicals_formed": "[CH]=CC1CN(Cc2ccccc2)CCO1 + [H]", "bond_dissociation_enthalpy_kcal_per_mol": 111.5}
{"bond": "C-H", "radicals_formed": "C=[C]C1CN(Cc2ccccc2)CCO1 + [H]", "bond_dissociation_enthalpy_kcal_per_mol": 109.6}
{"bond": "C-H", "radicals_formed": "C=C[C]1CN(Cc2ccccc2)CCO1 + [H]", "bond_dissociation_enthalpy_kcal_per_mol": 83.3}
{"bond": "C-H", "radicals_formed": "C=CC1[CH]N(Cc2ccccc2)CCO1 + [H]", "bond_dissociation_enthalpy_kcal_per_mol": 94.6}
{"bond": "C-H", "radicals_formed": "C=CC1CN([CH]c2ccccc2)CCO1 + [H]", "bond_dissociation_enthalpy_kcal_per_mol": 84.9}
{"bond": "C-H", "radicals_formed": "C=CC1CN(Cc2[c]cccc2)CCO1 + [H]", "bond_dissociation_enthalpy_kcal_per_mol": 112.9}
{"bond": "C-H", "radicals_formed": "C=CC1CN(Cc2c[c]ccc2)CCO1 + [H]", "bond_dissociation_enthalpy_kcal_per_mol": 112.5}
{"bond": "C-H", "radicals_formed": "C=CC1CN(Cc2cc[c]cc2)CCO1 + [H]", "bond_dissociation_enthalpy_kcal_per_mol": 112.8}
{"bond": "C-H", "radicals_formed": "C=CC1CN(Cc2ccccc2)[CH]CO1 + [H]", "bond_dissociation_enthalpy_kcal_per_mol": 95.0}
{"bond": "C-H", "radicals_formed": "C=CC1CN(Cc2ccccc2)C[CH]O1 + [H]", "bond_dissociation_enthalpy_kcal_per_mol": 97.2}